A relaxed molecule: calculated positions (Å); atoms in the order of the SMILES, hydrogens last

COc1ccc([C@H]2C=CCC[C@H]2F)cc1:

Double bond: C8=C9
Aromatic bonds: C3:C4, C3:C15, C4:C5, C5:C6, C6:C14, C14:C15

atom x y z
C1 -3.646 1.665 -2.646
O2 -3.331 0.304 -2.435
C3 -2.172 0.037 -1.774
C4 -1.278 1.005 -1.329
C5 -0.114 0.610 -0.666
C6 0.174 -0.728 -0.434
C7 1.415 -1.175 0.313
C8 2.566 -0.217 0.161
C9 2.976 0.605 1.130
C10 2.340 0.677 2.488
C11 1.015 -0.080 2.542
C12 1.163 -1.388 1.806
F13 0.022 -2.165 1.986
C14 -0.738 -1.684 -0.895
C15 -1.894 -1.314 -1.556
H16 -2.890 2.156 -3.260
H17 -3.745 2.199 -1.699
H18 -4.597 1.675 -3.167
H19 -1.463 2.055 -1.491
H20 0.580 1.371 -0.337
H21 1.713 -2.140 -0.105
H22 3.062 -0.202 -0.801
H23 3.820 1.257 0.943
H24 3.036 0.269 3.229
H25 2.188 1.722 2.766
H26 0.221 0.500 2.070
H27 0.719 -0.274 3.573
H28 1.996 -1.959 2.224
H29 -0.539 -2.733 -0.724
H30 -2.600 -2.052 -1.910